## Calculated reaction energies (gas phase, 298.15 K, ±0.5 kcal/mol)

| reaction | type | heat of reaction (kcal/mol) |
| --- | --- | --- |
| CC(C)(O)CC#N + water, O ⇌ CC(C)(O)CC(N)=O | addition of water to the C≡N bond | -18.7 |
| CC(C)(O)CC#N + chlorine, ClCl ⇌ CC(C)(O)C(Cl)C#N + hydrogen chloride, Cl | chlorination of a saturated carbon | -24.0 |
| CC(C)(O)CC#N + methane, C ⇌ ethane, CC + CC(O)CC#N | exchange of groups with methane | 7.2 |
| CC(C)(O)CC#N ⇌ CC(C)=CC#N + water, O | loss of water | 9.7 |
| CC(C)(O)CC#N ⇌ C=C(C)CC#N + water, O | loss of water | 14.5 |
| CC(C)(O)CC#N + methane, C ⇌ 2-propanol, CC(C)O + CCC#N | exchange of groups with methane | 7.7 |
| CC(C)(O)CC#N + chlorine, ClCl ⇌ CC(O)(CCl)CC#N + hydrogen chloride, Cl | chlorination of a saturated carbon | -27.6 |